Computed positions (Å), relaxed molecules. Atoms in the order of the SMILES, hydrogens last

C/C=C\C=C\C#N

Double bonds: C2=C3, C4=C5
Triple bond: C6#N7

C2=C3 Z: C1 and C4 on the same side
C4=C5 E: C3 and C6 on opposite sides

atom x y z
C1 -1.893 0.073 1.272
C2 -1.206 -1.043 0.556
C3 -0.080 -0.970 -0.173
C4 0.695 0.230 -0.404
C5 1.815 0.234 -1.150
C6 2.568 1.425 -1.371
N7 3.191 2.385 -1.558
H8 -1.971 -0.154 2.335
H9 -2.910 0.191 0.898
H10 -1.382 1.026 1.167
H11 -1.677 -2.014 0.640
H12 0.294 -1.876 -0.634
H13 0.366 1.161 0.035
H14 2.187 -0.670 -1.613

C#C[C@@H](Cl)c1ccccc1

Triple bond: C1#C2
Aromatic bonds: C5:C6, C5:C10, C6:C7, C7:C8, C8:C9, C9:C10

C3 [C@@H]: H12, Cl4, C5 clockwise seen from C2

atom x y z
C1 -1.967 -2.820 -0.921
C2 -1.236 -2.262 -0.144
C3 -0.366 -1.574 0.796
Cl4 1.107 -2.591 1.090
C5 0.054 -0.198 0.353
C6 0.275 0.783 1.315
C7 0.691 2.054 0.936
C8 0.891 2.346 -0.409
C9 0.671 1.367 -1.371
C10 0.252 0.097 -0.993
H11 -2.611 -3.315 -1.605
H12 -0.852 -1.516 1.766
H13 0.125 0.551 2.361
H14 0.856 2.812 1.687
H15 1.214 3.334 -0.705
H16 0.824 1.592 -2.417
H17 0.075 -0.666 -1.739

C=C[C@@H](CO)OC/C=C/N(C)C

Double bonds: C1=C2, C8=C9

C3 [C@@H]: H16, C4, O6 clockwise seen from C2
C8=C9 E: C7 and N10 on opposite sides

atom x y z
C1 -1.096 1.429 -2.393
C2 -1.353 0.122 -2.383
C3 -1.495 -0.684 -1.130
C4 -2.889 -1.265 -0.991
O5 -3.000 -2.052 0.175
O6 -0.629 -1.812 -1.137
C7 0.758 -1.484 -1.002
C8 1.101 -0.936 0.343
C9 1.558 0.319 0.486
N10 2.002 0.925 1.645
C11 1.800 0.196 2.876
C12 1.732 2.346 1.746
H13 -1.024 1.987 -3.317
H14 -0.958 1.975 -1.468
H15 -1.478 -0.420 -3.314
H16 -1.280 -0.057 -0.258
H17 -3.118 -1.854 -1.886
H18 -3.617 -0.459 -0.912
H19 -2.226 -2.623 0.177
H20 1.049 -0.774 -1.782
H21 1.272 -2.425 -1.191
H22 0.969 -1.589 1.194
H23 1.640 0.951 -0.393
H24 2.260 0.747 3.692
H25 2.274 -0.781 2.807
H26 0.736 0.050 3.102
H27 2.363 2.782 2.519
H28 1.966 2.827 0.799
H29 0.684 2.555 1.994

O=C[C@@H](/C=C\c1ccccc1)c1ccc(F)cc1

Double bonds: O1=C2, C4=C5
Aromatic bonds: C6:C7, C6:C11, C7:C8, C8:C9, C9:C10, C10:C11, C12:C13, C12:C18, C13:C14, C14:C15, C15:C17, C17:C18

C3 [C@@H]: H20, C4, C12 clockwise seen from C2
C4=C5 Z: C3 and C6 on the same side

atom x y z
O1 -2.237 -2.192 -2.360
C2 -1.846 -2.058 -1.228
C3 -0.916 -0.950 -0.755
C4 -0.367 -0.173 -1.914
C5 0.887 0.281 -2.036
C6 1.975 0.171 -1.051
C7 3.271 -0.107 -1.500
C8 4.324 -0.233 -0.603
C9 4.104 -0.064 0.761
C10 2.827 0.239 1.217
C11 1.771 0.357 0.318
C12 -1.713 -0.129 0.244
C13 -2.608 0.848 -0.192
C14 -3.365 1.577 0.716
C15 -3.220 1.309 2.065
F16 -3.946 2.013 2.947
C17 -2.350 0.343 2.536
C18 -1.599 -0.375 1.611
H19 -2.184 -2.738 -0.426
H20 -0.103 -1.437 -0.208
H21 -1.043 -0.038 -2.747
H22 1.155 0.751 -2.976
H23 3.447 -0.235 -2.560
H24 5.316 -0.457 -0.967
H25 4.923 -0.156 1.458
H26 2.650 0.397 2.272
H27 0.789 0.630 0.680
H28 -2.713 1.047 -1.250
H29 -4.058 2.340 0.392
H30 -2.266 0.168 3.597
H31 -0.903 -1.127 1.963